Computed bond dissociation enthalpies (isolated molecules, 298.15 K, ±2 kJ/mol)

O=CCNC(=O)OCCO

| bond | radicals formed | bond dissociation enthalpy (kJ/mol) |
| --- | --- | --- |
| N-H | O=CC[N]C(=O)OCCO + [H] | 466.1 |
| O-H | [O]CCOC(=O)NCC=O + [H] | 449.6 |
| C-N | [NH]CC=O + O=[C]OCCO | 431.7 |
| C-O | O=[C]NCC=O + [O]CCO | 420.3 |
| C-H | O=CCNC(=O)O[CH]CO + [H] | 417.9 |
| C-O | [CH2]COC(=O)NCC=O + [OH] | 403.8 |
| C-O | [O]C(=O)NCC=O + [CH2]CO | 383.8 |
| C-H | O=CCNC(=O)OC[CH]O + [H] | 381.7 |
| C-H | O=[C]CNC(=O)OCCO + [H] | 381.6 |
| C-N | [CH2]C=O + [NH]C(=O)OCCO | 378.8 |
| C-C | [CH2]OC(=O)NCC=O + [CH2]O | 368.1 |
| C-H | O=C[CH]NC(=O)OCCO + [H] | 336.3 |
| C-C | [CH]=O + [CH2]NC(=O)OCCO | 325.9 |

O=CCNC(=O)OCCc1ccccc1

| bond | radicals formed | bond dissociation enthalpy (kJ/mol) |
| --- | --- | --- |
| C-H | O=CCNC(=O)OCCc1cc[c]cc1 + [H] | 471.7 |
| C-H | O=CCNC(=O)OCCc1[c]cccc1 + [H] | 471.6 |
| C-H | O=CCNC(=O)OCCc1c[c]ccc1 + [H] | 471.1 |
| N-H | O=CC[N]C(=O)OCCc1ccccc1 + [H] | 462.8 |
| C-C | [CH2]COC(=O)NCC=O + [c]1ccccc1 | 436.0 |
| C-N | [NH]CC=O + O=[C]OCCc1ccccc1 | 428.2 |
| C-O | O=[C]NCC=O + [O]CCc1ccccc1 | 419.3 |
| C-H | O=CCNC(=O)O[CH]Cc1ccccc1 + [H] | 413.7 |
| C-H | O=CCNC(=O)OC[CH]c1ccccc1 + [H] | 385.7 |
| C-O | [O]C(=O)NCC=O + [CH2]Cc1ccccc1 | 381.3 |
| C-H | O=[C]CNC(=O)OCCc1ccccc1 + [H] | 376.8 |
| C-N | [CH2]C=O + [NH]C(=O)OCCc1ccccc1 | 374.4 |
| C-H | O=C[CH]NC(=O)OCCc1ccccc1 + [H] | 332.0 |
| C-C | [CH2]OC(=O)NCC=O + [CH2]c1ccccc1 | 326.4 |
| C-C | [CH]=O + [CH2]NC(=O)OCCc1ccccc1 | 325.0 |

O=CCNC(=O)OCCl

| bond | radicals formed | bond dissociation enthalpy (kJ/mol) |
| --- | --- | --- |
| N-H | O=CC[N]C(=O)OCCl + [H] | 456.5 |
| C-N | [NH]CC=O + O=[C]OCCl | 426.9 |
| C-H | O=CCNC(=O)O[CH]Cl + [H] | 406.2 |
| C-O | O=[C]NCC=O + [O]CCl | 397.9 |
| C-H | O=[C]CNC(=O)OCCl + [H] | 374.4 |
| C-N | [CH2]C=O + [NH]C(=O)OCCl | 372.5 |
| C-O | [O]C(=O)NCC=O + [CH2]Cl | 358.2 |
| C-Cl | [CH2]OC(=O)NCC=O + [Cl] | 339.8 |
| C-H | O=C[CH]NC(=O)OCCl + [H] | 336.0 |
| C-C | [CH]=O + [CH2]NC(=O)OCCl | 324.5 |

O=CCNC(=O)OCO

| bond | radicals formed | bond dissociation enthalpy (kJ/mol) |
| --- | --- | --- |
| N-H | O=CC[N]C(=O)OCO + [H] | 462.6 |
| O-H | [O]COC(=O)NCC=O + [H] | 449.9 |
| C-N | [NH]CC=O + O=[C]OCO | 434.9 |
| C-O | [CH2]OC(=O)NCC=O + [OH] | 423.9 |
| C-O | O=[C]NCC=O + [O]CO | 416.8 |
| C-H | O=CCNC(=O)O[CH]O + [H] | 410.3 |
| C-O | [O]C(=O)NCC=O + [CH2]O | 394.8 |
| C-H | O=[C]CNC(=O)OCO + [H] | 380.8 |
| C-N | [CH2]C=O + [NH]C(=O)OCO | 379.2 |
| C-H | O=C[CH]NC(=O)OCO + [H] | 335.6 |
| C-C | [CH]=O + [CH2]NC(=O)OCO | 325.4 |

O=CCNC(=O)OCS

| bond | radicals formed | bond dissociation enthalpy (kJ/mol) |
| --- | --- | --- |
| N-H | O=CC[N]C(=O)OCS + [H] | 464.4 |
| C-N | [NH]CC=O + O=[C]OCS | 432.5 |
| C-O | O=[C]NCC=O + [O]CS | 416.4 |
| C-H | O=CCNC(=O)O[CH]S + [H] | 405.9 |
| C-H | O=[C]CNC(=O)OCS + [H] | 380.7 |
| C-N | [CH2]C=O + [NH]C(=O)OCS | 377.5 |
| S-H | O=CCNC(=O)OC[S] + [H] | 367.7 |
| C-O | [O]C(=O)NCC=O + [CH2]S | 351.9 |
| C-H | O=C[CH]NC(=O)OCS + [H] | 334.8 |
| C-C | [CH]=O + [CH2]NC(=O)OCS | 325.3 |
| C-S | [CH2]OC(=O)NCC=O + [SH] | 312.9 |

O=CCOC(=O)NCC(F)(F)F

| bond | radicals formed | bond dissociation enthalpy (kJ/mol) |
| --- | --- | --- |
| C-F | O=CCOC(=O)NC[C](F)F + [F] | 534.9 |
| N-H | O=CCOC(=O)[N]CC(F)(F)F + [H] | 457.6 |
| C-N | O=[C]OCC=O + [NH]CC(F)(F)F | 436.0 |
| C-O | [O]CC=O + O=[C]NCC(F)(F)F | 420.9 |
| C-N | [NH]C(=O)OCC=O + [CH2]C(F)(F)F | 408.3 |
| C-H | O=CCOC(=O)N[CH]C(F)(F)F + [H] | 399.5 |
| C-C | [CH2]NC(=O)OCC=O + F[C](F)F | 390.3 |
| C-H | O=[C]COC(=O)NCC(F)(F)F + [H] | 375.1 |
| C-H | O=C[CH]OC(=O)NCC(F)(F)F + [H] | 370.4 |
| C-O | [CH2]C=O + [O]C(=O)NCC(F)(F)F | 341.2 |
| C-C | [CH]=O + [CH2]OC(=O)NCC(F)(F)F | 340.0 |

O=CCOC(=O)NCCl

| bond | radicals formed | bond dissociation enthalpy (kJ/mol) |
| --- | --- | --- |
| N-H | O=CCOC(=O)[N]CCl + [H] | 464.1 |
| C-N | O=[C]OCC=O + [NH]CCl | 432.2 |
| C-O | [O]CC=O + O=[C]NCCl | 422.4 |
| C-H | O=CCOC(=O)N[CH]Cl + [H] | 406.4 |
| C-N | [NH]C(=O)OCC=O + [CH2]Cl | 400.3 |
| C-H | O=[C]COC(=O)NCCl + [H] | 375.1 |
| C-H | O=C[CH]OC(=O)NCCl + [H] | 370.7 |
| C-O | [CH2]C=O + [O]C(=O)NCCl | 341.1 |
| C-C | [CH]=O + [CH2]OC(=O)NCCl | 339.4 |
| C-Cl | [CH2]NC(=O)OCC=O + [Cl] | 330.8 |

O=CCOC(=O)NCF

| bond | radicals formed | bond dissociation enthalpy (kJ/mol) |
| --- | --- | --- |
| C-F | [CH2]NC(=O)OCC=O + [F] | 457.5 |
| N-H | O=CCOC(=O)[N]CF + [H] | 457.0 |
| C-N | O=[C]OCC=O + [NH]CF | 427.1 |
| C-N | [NH]C(=O)OCC=O + [CH2]F | 423.2 |
| C-H | O=CCOC(=O)N[CH]F + [H] | 418.6 |
| C-O | [O]CC=O + O=[C]NCF | 416.8 |
| C-H | O=[C]COC(=O)NCF + [H] | 372.0 |
| C-H | O=C[CH]OC(=O)NCF + [H] | 366.0 |
| C-O | [CH2]C=O + [O]C(=O)NCF | 335.5 |
| C-C | [CH]=O + [CH2]OC(=O)NCF | 334.9 |